**Geometry and vibrations of CP(C)[C@@H]1C[C@@H]1/C=C/C1CC1, C10H17P, calculated (gas phase, Å, at the energy minimum)**

Frequencies (harmonic, cm-1): 29, 42, 61, 95, 142, 151, 192, 198, 210, 233, 272, 309, 315, 360, 463, 488, 554, 663, 698, 729, 780, 808, 823, 824, 846, 856, 869, 883, 908, 928, 935, 965, 990, 994, 1023, 1048, 1067, 1072, 1083, 1120, 1125, 1137, 1187, 1203, 1224, 1230, 1283, 1312, 1314, 1330, 1330, 1400, 1422, 1466, 1468, 1471, 1476, 1480, 1490, 1514, 1716, 3022, 3024, 3109, 3110, 3115, 3124, 3126, 3126, 3136, 3142, 3148, 3152, 3156, 3164, 3230, 3230, 3244
Zero-point energy: 639.8 kJ/mol
Entropy at 298.15 K (vibrations below 60 cm^-1 counted as 60): 479.3 J/(mol K)
Rotational constants (GHz): 1.584, 0.496, 0.420

28
CP(C)[C@@H]1C[C@@H]1/C=C/C1CC1 C10H17P
H -1.103 -1.552 4.399
H 1.008 -0.209 2.572
C -0.778 -1.200 3.432
H 0.368 1.054 0.909
H 2.354 0.803 -3.522
C 0.757 -1.897 -1.419
H 2.957 -0.830 -3.239
H -1.659 0.778 3.789
C -1.515 0.502 1.638
H 0.697 0.214 4.314
H -0.783 -1.938 2.645
P 1.375 -0.170 -1.523
H -0.914 2.747 -2.244
C -0.198 0.670 -1.873
H 1.599 -2.585 -1.348
H 1.346 -0.596 -3.945
C -1.084 1.131 -0.723
H 0.500 2.628 -1.097
H -2.565 0.361 1.397
C 2.065 -0.204 -3.224
C -0.679 0.897 0.674
H -0.736 0.314 -2.745
C -0.344 2.136 -1.561
H 0.154 -2.163 -2.289
C 0.294 -0.146 3.380
C -1.119 0.217 3.037
H -2.146 1.044 -0.911
H 0.151 -2.004 -0.520